# Molecules heated until they break, 1.5 ps at each temperature, calculated

| SMILES | first breaks at (K) | bonds broken | pieces |
| --- | --- | --- | --- |
| CC(C)(C)CC(F)(F)C1CC12CC2NNC12CC3CC(CC(C3)C1)C2 | 3200 | 3 C–C, N–H and N–N | C10H16F2, C10H17N and CHN |
| FSSSB1N(SSSF)BN(SSSF)B(SSSF)N1SSSF | 2500 | 3 S–S | B3HN3S9F2 and 3 S2F |
| ClNOc1cc(ONCl)c(ONCl)c(ONCl)c1ONCl | 1800 | 4 N–O | C6H2ClNO5 and 4 HNCl |
| [SiH3]OO/N=N/c1ccc([Si](c2ccc(/N=N/OO[SiH3])cc2)(c2ccc(/N=N/OO[SiH3])cc2)c2ccc(/N=N/OO[SiH3])cc2)cc1 | 1800 | 2 O–O and Si–H | C24H22N8O6Si3, SiH3O, SiH2O and H |
| COOSCC1C(OC)C(C#CCSC2CC2)C1c1ccc(C2CCCCC2)cc1 | 1000 | O–O | C24H31O2S2 and CH3O |
| N#CC1COC(OS)COC(NC2CC2)CO1 | 4000 | 3 C–C, C–H, 3 C–O and O–S | C5H9N, C2HNO, 2 CH2O, CHO and HS |
| ONNNPNPNNNO | 2500 | 2 N–H, N–N, N–O and N–P | PH6N4O, PH2N, H2O, N2 (nitrogen) and H |
| CC(C)(C)PNN[SiH](C=O)[SiH](CSSC(C)(C)Cl)N=NC(=O)PC(F)(F)F | 1800 | C–N, C–P and N–Si | C9H23ClN2OPS2Si2, CHF3P, N2 (nitrogen) and CO |

| SMILES | first breaks at (K) | bonds broken | pieces |
| --- | --- | --- | --- |
| O=C(OOOOO)c1ccc2c(c1)C1(C(=O)OOOOO)c3ccc(C(=O)OOOOO)cc3C2(C(=O)OOOOO)c2cc(C(=O)OOOOO)ccc21 | 1000 | 2 C–C and 10 O–O | C23H9O6, 5 HO2, 2 CO2 (carbon dioxide) and 5 O2 (oxygen) |
| CC(C)(c1c(SS/N=N/Br)cc(C(=O)O)cc1C(F)(F)F)[N+](=O)[O-] | 1000 | Br–N and N–S | C11H9F3NO4S2, N2 (nitrogen) and Br |
| O=C(C#C[PH]1=N[PH](CC23CC4CC(CC(C4)C2)C3)=N[PH2]=N1)N[SiH3] | 4000 | C–C, 2 N=P, P–H and Si–H | C10H15, C3H5N3OP2Si, CH4NP and H |
| C=CC=CB1N(CC#CC=O)B(C(=O)NC2CC2)N(NNC2CC2)B(OOc2ccccc2)N1N=NOOC(=O)OC#N | 1800 | C–O, N–N and O–O | C21H26B3N6O4, N2O (nitrous oxide), CO2 (carbon dioxide) and CNO |
| O=CS[Si](OC(F)(F)C#CNO)(SSF)c1ccc(/C=C/OC2CCCCC2)cc1 | 4000 | C–F, C–O, C–S, C≡C, N–O, O–Si, S–S and S–Si | C14H17FOSSi, C2HFO2, CHO, S2F and CHN |
| FOOC1CC12CC2Br | 1800 | O–O | C5H6BrO and OF |
| SOC12C3C4C5C3C1C5(OS)C42 | 2500 | 3 C–C and O–S | C8H7O2S and HS |
| [N-]=[N+]=Nc1cc2c(N=[N+]=[N-])c(N=[N+]=[N-])c(N=[N+]=[N-])cc2c(N=[N+]=[N-])c1N=[N+]=[N-] | 2500 | C~C and 2 N=N | C10H2N14 and 2 N2 |
| O=[N+]([O-])C12CC(SSc3cc(SSC45CC([N+](=O)[O-])(C4)C5)c(SSC45CC([N+](=O)[O-])(C4)C5)s3)(C1)C2 | 3200 | 8 C–C, 3 C–N and 2 S–S | C9H7S5, C5H6S, C3H4, C2H2S and 3 NO2 |
| [SiH3]P/N=N/NC12C3C4C1C1(N/N=N/P[SiH3])C4(N/N=N/P[SiH3])C3(N/N=N/P[SiH3])C21N/N=N/P[SiH3] | 1800 | 3 C–C, 2 N–N and 2 N–P | C8H20N11P3Si3, 2 PSiH4 and 2 N2 |
| N#CC(=O)PB1N(PC(=O)C#N)BN(PC(=O)C#N)BN1PC(=O)C#N | 2500 | 2 C–C and 3 C–P | C4H6B3N6OP4, C2NO and 2 CO |
| O=C(OP[SiH3])[SiH]1O[SiH2]O[Si](C(=O)OP[SiH3])(C(=O)OP[SiH3])O1 | 2500 | 2 C–O, 2 C–Si, P–H and P–Si | CH11O6P2Si5, H4Si, 2 CO and PO |
| O=S(=O)(c1ccc(Br)cc1)c1ccc(Br)cc1 | 4000 | C–H and C–S | C6H4BrO2S, C6H3Br and H |
| COC(F)(F)C(F)(F)SSC1COCCOC(C(C)(C)S)CO1 | 2500 | 2 C–O and 2 C–S | C5H10S, C4H7O3, C3H3F4O and S2 |
| NNC(=O)[SiH2]NC(=O)[SiH](C(=O)N[SiH2]C(=O)NN)[SiH](C(=O)N[SiH2]C(=O)NN)C(=O)N[SiH2]C(=O)NN | 3200 | C=O, 2 C–N, 3 C–Si, N–H, N–N and 2 N–Si | C5H18N8O5Si5, H2N2, SiH2O, H3N, CHN and 2 CO |
| NSSC=CC1CCCC(C=CSSN)C1 | 3200 | 2 C–C, C–H and 2 S–S | C8H12S, C2H2S and 2 H2NS |
| C=CC12CC(c3ccc(NN[Si](C=CC4CC4)(SSN)C45CC6CC(CC(C6)C4)C5)cc3)(C1)C2 | 3200 | 2 C–C, N–H, N–N and S–S | C15H23NSSi, C13H14N, HNS and H |
| C1C2CC3CC1CC(NNNN[SiH2]NNNNC14CC5CC(CC(C5)C1)C4)(C2)C3 | 3200 | 2 N–N and N–Si | C10H21N4Si, C10H17N2 and H2N2 |
| C(=CC12CC3CC(CC(C3)C1)C2)C1CC(C=CC23CC4CC(CC(C4)C2)C3)C1C=CC12CC3CC(CC(C3)C1)C2 | 4000 | 3 C–C and C–H | C26H35, C14H20 and H |
| [N-]=[N+]=NNBC#CC12CC(C(=O)OC(=O)NC(=O)[SiH3])(C1)C2 | 2500 | B–N, 2 C–C and N=N | C10H12BN3O4Si and N2 (nitrogen) |

SMILES                                                                              first breaks at (K)  bonds broken               pieces
BrOO[SiH2]C12CC([SiH2]OOBr)(C1)C2                                                   2500                 Br–O                       C5H10BrO4Si2 and Br
CC(C)[SiH2][SiH2]C(=O)NNO                                                           3200                 C–N, C–Si, 2 N–H and N–O   C3H11Si2, H2O, CO, N2 (nitrogen) and H
CC(C)(C)C(=O)c1cc2ccc3c(C(=O)C(C)(C)C)cc(C(=O)C(C)(C)C)c4ccc(c1C(=O)C(C)(C)C)c2c34  2500                 C–C and C–H                C32H34O4 and C4H8
C=Cc1sc(C(=O)C23CC(C(C)(C)C)(C2)C3)cc1C(=O)O/C=C/C1CCCCC1                           3200                 3 C–C                      C16H17O3S, C8H12 and CH3
CC(C)(C)BC12CC(C(=O)OCC34CC(C5CC5)(C3)C4)(C1)C2                                     3200                 3 C–C                      C18H26BO2 and CH3
ClCc1ccc(N=Nc2cc3ccc4c(N=Nc5ccc(CCl)cc5)cc(N=Nc5ccc(CCl)cc5)c5ccc(c2)c3c45)cc1      2500                 2 C–N                      C30H19Cl2N4, C7H6Cl and N2
CC(C)(C1CC1)C1CC(C(C)(C)C2CC2)CC(C(C)(C)C2CC2)C1                                    3200                 2 C–C                      C18H31 and C6H11
[SiH3]C1CC([SiH3])C1[SiH3]                                                          3200                 2 Si–H                     C4H12Si3 and H2
PPC12CC(c3sc(C45CC(PP)(C4)C5)c(C45CC(PP)(C4)C5)c3C34CC(PP)(C3)C4)(C1)C2             3200                 8 C–C, C–H, P–H and 3 P–P  C24H31P6S, 2 H2P and H
ONBNBNO                                                                             3200                 B–H and O–H                B2H5N3O2 and H2 (hydrogen)
CC(C)(C)C1CC(C=C[SiH3])C1SSC(=O)ONC(F)(F)F                                          3200                 2 C–C, 2 C–S and N–O       C6H12, C4H7Si, CHF3N, CO2 and S2
CONC(=O)C=CC12CC(C=CC(=O)NOC)(C1)C2                                                 3200                 2 C–C and C–O              C12H15N2O4 and CH3

SMILES	first breaks at (K)	bonds broken	pieces
C1CC1[SiH2]O[SiH2][PH]1=NP([SiH2]O[SiH2]C2CC2)([SiH2]O[SiH2]C2CC2)=NP([SiH2]O[SiH2]C2CC2)([SiH2]O[SiH2]C2CC2)=N1	3200	P–Si and Si–H	C12H38N3O4P3Si8 and C3H8OSi2
O=S(=O)(C1CCCCC1)C1CCCCC1	3200	2 C–C and 2 C–S	C6H11, C4H7, C2H4 (ethylene) and SO2 (sulfur dioxide)
O=C(F)OOC1CCCC([SiH2]C(F)(F)C(=O)NC23CC4CC(CC(C4)C2)C3)C1	2500	C–C and O–O	C18H28F2NO2Si and CFO2
CC(C)(C)C12CC3CC(C1)CC(C(C)(C)C)(C3)C2	3200	C–C and C–H	C17H30 and CH2
FC(F)(BB[SiH3])c1ccc2c(c1)C1(C(F)(F)BB[SiH3])c3ccccc3C2(C(F)(F)BB[SiH3])c2ccccc21	2500	B–B, 3 B–H, C–F and 2 Si–H	C23H22B5F6Si2, BSiH3 and H
CSN=NC1CC12CC2N=NSC	2500	C–C, C–N and N–S	C7H12N2S2 and N2 (nitrogen)
[N-]=[N+]=NP[SiH]1O[SiH2]O[SiH](PN=[N+]=[N-])O1	3200	P–Si and Si–H	PSi3H4N3O3 and PH2N3
c1cc(C23CC(C4CCCCC4)(C2)C3)cc(C23CC(C4CCCCC4)(C2)C3)c1	4000	8 C–C and 2 C–H	C11H10, C8H13, C5H7 and C4H8
CC(C)(C)BONC(=O)[Si]1([SiH2]C(F)(F)C2CCCCC2)O[Si](C#N)(OPC#N)O[Si](C#N)(C(=O)NC(=O)NNO)O1	1800	N–O	C17H28BF2N7O8PSi4 and HO
C/N=N/SSC#CP1(C#CSS/N=N/C)=NP(C#CSS/N=N/C)(C#CSS/N=N/C)=NP(C#CSS/N=N/C)(C#CSS/N=N/C)=N1	1800	4 C–N and 4 N–S	C14H6N7P3S12, 4 CH3 and 4 N2 (nitrogen)
C[SiH]1O[SiH2]O[SiH](C#CSOOO)O1	2500	2 O–O and O–S	C3H7O5SSi3 and HO
Cc1ccc(NC(=O)OOC23CC(C(C)(C)C45CC(C(=O)ONO)(C4)C5)(C2)C3)cc1	1800	2 C–C, C–N and O–O	C14H20NO4, C7H8N and CO2
OBC1CCCC(BO)C1	4000	B–C and 2 C–C	C4H8BO, C2H4 and BH2O
O=C(C=Cc1ccc2c(c1)C1c3cc(SC(F)(F)F)ccc3C2(C=C[SiH2]/C=C/O)c2cc(F)ccc21)OSS[N+](=O)[O-]	1800	N–S	C28H19F4O3S3Si and NO2
C=CC(=O)NSP1([SiH2]OC)=NP(OONO)(C23CC(C=O)(C2)C3)=N[PH](Cl)=N1	1000	O–H and O–O	C10H18ClN4O4P3SSi and HNO2
CC=C[SiH]1O[SiH](SSSC(C)(C)C)O[Si](C(=O)O)(C23CC(NNBS)(C2)C3)O1	3200	2 C–C, 2 C–Si, Si–H and S–S	C6H11BN2O2S, C3H6O3S2Si3, C4H9S and H
COC1CC12CC2Nc1ccccc1	3200	2 C–C and C–O	C11H12NO and CH3
CC(C)(C)OC#CC1CC(C#COC(C)(C)C)C1	3200	C–H and C–O	C12H16O2 and C4H8
N#CNNC(=O)OC(=O)c1csc(-c2ccc(/C=C/C(F)(F)F)cc2)c1	2500	C–O and N–H	C14H9F3O2S and C2HN3O
BC(=O)C(C)(C)S(=O)(=O)NNCC#N	1800	B–C and C–C	C5H12BN3O2S and CO